## Calculated conformers of O[C@@H](CO[C@H]1C[C@H](Nc2ccnnc2)C1)[C@H]1CCOC1 (isolated molecules, atoms numbered as in the SMILES, hydrogens last, ±0.004 eV)

{"conformer": "1", "shape": "H21-O1-C2-C3 48°; O1-C2-C3-O4 -59°; C2-C3-O4-C5 175°; C3-O4-C5-C6 -176°; C6-C7-N8-C9 71°; hydrogen bond O1-H···O4 2.23 Å", "relative_energy_ev": 0.000}
{"conformer": "2", "shape": "H21-O1-C2-C3 48°; O1-C2-C3-O4 -59°; C2-C3-O4-C5 176°; C3-O4-C5-C6 -177°; C6-C7-N8-C9 176°; hydrogen bond O1-H···O4 2.23 Å", "relative_energy_ev": 0.007}
{"conformer": "3", "shape": "H21-O1-C2-C3 50°; O1-C2-C3-O4 -58°; C2-C3-O4-C5 175°; C3-O4-C5-C6 -177°; C6-C7-N8-C9 69°", "relative_energy_ev": 0.024}
{"conformer": "4", "shape": "H21-O1-C2-C3 -158°; O1-C2-C3-O4 -72°; C2-C3-O4-C5 74°; C3-O4-C5-C6 160°; C6-C7-N8-C9 80°; hydrogen bond O1-H···O19 2.01 Å", "relative_energy_ev": 0.089}
{"conformer": "5", "shape": "H21-O1-C2-C3 -49°; O1-C2-C3-O4 58°; C2-C3-O4-C5 -168°; C3-O4-C5-C6 81°; C6-C7-N8-C9 69°; hydrogen bond O1-H···O4 2.27 Å", "relative_energy_ev": 0.105}